Conformers, calculated (isolated molecules, atoms numbered as in the SMILES, hydrogens last, ±0.1 kcal/mol):

C[S@@](=O)[C@H]1CC[C@H](c2ccc(Cl)cc2)C1=O:

{"conformer": "1", "shape": "C1-S2-C4-C5 179°; C6-C7-C8-C9 -4°", "delta_e_kcal_per_mol": 0.00}
{"conformer": "2", "shape": "C1-S2-C4-C5 179°; C6-C7-C8-C9 168°", "delta_e_kcal_per_mol": 0.43}
{"conformer": "3", "shape": "C1-S2-C4-C5 179°; C6-C7-C8-C9 86°", "delta_e_kcal_per_mol": 1.42}
{"conformer": "4", "shape": "C1-S2-C4-C5 -64°; C6-C7-C8-C9 -3°", "delta_e_kcal_per_mol": 2.70}
{"conformer": "5", "shape": "C1-S2-C4-C5 -73°; C6-C7-C8-C9 177°", "delta_e_kcal_per_mol": 2.71}

C[S@@](=O)[C@@H]1CC[C@@H](c2ccc(F)cc2)C1=O:

{"conformer": "1", "shape": "C1-S2-C4-C5 -166°; C6-C7-C8-C9 6°", "delta_e_kcal_per_mol": 0.00}
{"conformer": "2", "shape": "C1-S2-C4-C5 -64°; C6-C7-C8-C9 -179°", "delta_e_kcal_per_mol": 0.33}
{"conformer": "3", "shape": "C1-S2-C4-C5 -167°; C6-C7-C8-C9 3°", "delta_e_kcal_per_mol": 0.34}
{"conformer": "4", "shape": "C1-S2-C4-C5 -166°; C6-C7-C8-C9 103°", "delta_e_kcal_per_mol": 0.79}
{"conformer": "5", "shape": "C1-S2-C4-C5 -77°; C6-C7-C8-C9 115°", "delta_e_kcal_per_mol": 2.08}

C[S@@](=O)[C@@H]1CC[C@H](c2ccc(F)cc2)C1=O:

{"conformer": "1", "shape": "C1-S2-C4-C5 -165°; C6-C7-C8-C9 117°", "delta_e_kcal_per_mol": 0.00}
{"conformer": "2", "shape": "C1-S2-C4-C5 -166°; C6-C7-C8-C9 -6°", "delta_e_kcal_per_mol": 0.54}
{"conformer": "3", "shape": "C1-S2-C4-C5 -166°; C6-C7-C8-C9 -1°", "delta_e_kcal_per_mol": 0.56}
{"conformer": "4", "shape": "C1-S2-C4-C5 -72°; C6-C7-C8-C9 122°", "delta_e_kcal_per_mol": 0.90}
{"conformer": "5", "shape": "C1-S2-C4-C5 -167°; C6-C7-C8-C9 179°", "delta_e_kcal_per_mol": 1.63}

C[S@@](=O)[C@H]1CC[C@@H](c2ccc(F)cc2)C1=O:

{"conformer": "1", "shape": "C1-S2-C4-C5 -179°; C6-C7-C8-C9 59°", "delta_e_kcal_per_mol": 0.00}
{"conformer": "2", "shape": "C1-S2-C4-C5 177°; C6-C7-C8-C9 93°", "delta_e_kcal_per_mol": 2.73}
{"conformer": "3", "shape": "C1-S2-C4-C5 -74°; C6-C7-C8-C9 179°", "delta_e_kcal_per_mol": 3.27}